# Geometry, computed (gas phase, Å, at the energy minimum)

19
C4H9NO3S2
O 0.236 2.437 2.271
S -0.153 1.175 1.715
H -1.786 2.214 0.380
C 0.835 -2.560 -1.447
N 1.230 -0.320 -0.333
H 0.295 -3.502 -1.476
H 1.907 -2.728 -1.381
H 1.143 1.217 -1.854
H -2.400 1.545 1.914
H 0.581 -1.951 -2.312
H -2.061 0.432 0.552
O -0.116 -0.013 2.514
C -1.772 1.356 1.045
C 0.563 0.762 -1.065
H -0.495 0.618 -1.251
C 0.981 0.941 0.347
H 1.877 1.502 0.583
S 0.279 -1.708 0.025
O -1.146 -1.418 -0.226
SMILES: C[S@](=O)[N@@]1C[C@H]1S(C)(=O)=O